Isomers (computed, isolated molecules, 298.15 K, machine-learned potential, ±0.3 kcal/mol)

**C3H8N2O3**

| isomer | relative enthalpy (kcal/mol) |
| --- | --- |
| NCOC(=O)NCO | 0.0 |
| N[C@@H](O)C(=O)NCO | 1.5 |
| NCCOC[N+](=O)[O-] | 87.6 |
| CN(C)CO[N+](=O)[O-] | 111.8 |

**C9H11NO2**

| isomer | relative enthalpy (kcal/mol) |
| --- | --- |
| C=CC[C@@H](O)/C=C/C(=O)CC#N | 0.0 |
| C=CC[C@@H](O)/C=C\C(=O)CC#N | 1.5 |